Relaxed molecules: computed positions (Å); atoms in the order of the SMILES, hydrogens last

CC(=O)NC/C(O)=N\O

17
CC(=O)NC/C(O)=N\O
C 0.157 -0.811 -2.672
C 0.349 0.050 -1.455
O 1.325 0.786 -1.331
N -0.599 -0.032 -0.499
C -0.548 0.792 0.699
C 0.495 0.329 1.680
O 1.780 0.503 1.338
N 0.267 -0.199 2.821
O -1.128 -0.316 3.051
H -0.838 -1.244 -2.733
H 0.350 -0.206 -3.553
H 0.895 -1.611 -2.647
H -1.342 -0.698 -0.597
H -1.524 0.777 1.168
H -0.308 1.812 0.399
H 1.807 0.760 0.398
H -1.138 -0.693 3.932

Angles: C1–C2–O3 122°, C1–C2–N4 117°, O3–C2–N4 122°, C2–N4–C5 122°, N4–C5–C6 113°, C5–C6–O7 117°, C5–C6–N8 126°, O7–C6–N8 117°, C6–N8–O9 111°

CN(/C=C/Cl)CC=O

16
CN(/C=C/Cl)CC=O
C -0.002 -1.239 0.908
N -0.580 -0.179 0.108
C -0.328 -0.199 -1.252
C 0.291 -1.181 -1.918
Cl 0.410 -1.127 -3.643
C -0.671 1.115 0.724
C 0.648 1.807 0.998
O 1.724 1.339 0.725
H 1.091 -1.233 0.878
H -0.364 -2.200 0.543
H -0.329 -1.118 1.939
H -0.718 0.649 -1.800
H 0.738 -2.050 -1.469
H -1.203 1.036 1.676
H -1.269 1.782 0.097
H 0.562 2.797 1.485

Angles: C1–N2–C3 117°, C1–N2–C6 117°, C3–N2–C6 117°, N2–C3–C4 126°, C3–C4–Cl5 120°, N2–C6–C7 116°, C6–C7–O8 124°

CO/C(C[N+](=O)[O-])=N\Cc1ccc(N)cc1

29
CO/C(C[N+](=O)[O-])=N\Cc1ccc(N)cc1
C -0.530 -0.005 3.076
O 0.083 -0.506 1.892
C 1.236 0.045 1.446
C 1.855 1.193 2.185
N 2.525 0.776 3.463
O 2.972 1.679 4.149
O 2.588 -0.414 3.724
N 1.806 -0.344 0.385
C 1.164 -1.419 -0.374
C 0.098 -0.862 -1.280
C -1.252 -1.101 -1.047
C -2.232 -0.562 -1.875
C -1.878 0.242 -2.957
N -2.859 0.839 -3.755
C -0.523 0.490 -3.193
C 0.446 -0.057 -2.366
H 0.122 -0.119 3.939
H -1.418 -0.612 3.220
H -0.831 1.034 2.955
H 1.155 1.975 2.467
H 2.639 1.612 1.565
H 1.945 -1.892 -0.966
H 0.730 -2.169 0.288
H -1.546 -1.717 -0.208
H -3.277 -0.762 -1.678
H -3.729 0.332 -3.783
H -2.547 1.068 -4.684
H -0.233 1.114 -4.029
H 1.491 0.144 -2.563

Angles: C1–O2–C3 120°, O2–C3–C4 120°, O2–C3–N8 122°, C4–C3–N8 118°, C3–C4–N5 113°, C4–N5–O6 116°, C4–N5–O7 118°, O6–N5–O7 126°, C3–N8–C9 118°, N8–C9–C10 111°, C9–C10–C11 122°, C9–C10–C16 120°, C11–C10–C16 118°, C10–C11–C12 121°, C11–C12–C13 120°, C12–C13–N14 121°, C12–C13–C15 119°, N14–C13–C15 121°, C13–C15–C16 120°, C10–C16–C15 121°

C[C@@H]1COC(=O)[C@@H]1Br

15
C[C@@H]1COC(=O)[C@@H]1Br
C 0.100 1.657 -0.718
C 0.410 0.383 0.038
C 0.620 -0.846 -0.841
O 0.466 -1.971 0.040
C -0.247 -1.616 1.136
O -0.497 -2.369 2.027
C -0.622 -0.146 1.018
Br -2.443 -0.094 0.317
H 0.940 1.928 -1.357
H -0.783 1.536 -1.343
H -0.081 2.483 -0.031
H 1.319 0.524 0.632
H 1.613 -0.903 -1.278
H -0.134 -0.907 -1.626
H -0.661 0.340 1.985

Angles: C1–C2–C3 115°, C1–C2–C7 118°, C3–C2–C7 101°, C2–C3–O4 105°, C3–O4–C5 110°, O4–C5–O6 123°, O4–C5–C7 109°, O6–C5–C7 128°, C2–C7–C5 103°, C2–C7–Br8 113°, C5–C7–Br8 106°

CO[C@H]1C=C[C@@H](SC)C=C1

22
CO[C@H]1C=C[C@@H](SC)C=C1
C 0.944 -0.286 2.139
O 1.131 -1.555 1.546
C 0.638 -1.649 0.211
C -0.849 -1.470 0.147
C -1.463 -0.678 -0.734
C -0.732 0.164 -1.729
S -1.286 1.905 -1.650
C -0.783 2.326 0.026
C 0.754 0.066 -1.604
C 1.364 -0.727 -0.722
H -0.115 -0.020 2.197
H 1.470 0.498 1.588
H 1.351 -0.352 3.143
H 0.877 -2.680 -0.062
H -1.429 -2.051 0.854
H -2.543 -0.609 -0.747
H -1.035 -0.116 -2.742
H -1.067 3.365 0.177
H -1.298 1.704 0.754
H 0.293 2.226 0.145
H 1.334 0.693 -2.270
H 2.446 -0.752 -0.669

Angles: C1–O2–C3 114°, O2–C3–C4 112°, O2–C3–C10 112°, C4–C3–C10 112°, C3–C4–C5 124°, C4–C5–C6 123°, C5–C6–S7 111°, C5–C6–C9 113°, S7–C6–C9 111°, C6–S7–C8 100°, C6–C9–C10 123°, C3–C10–C9 124°

[N-]=[N+]=C[C@@H]1CCC[C@@H](C(N)=O)C1

25
[N-]=[N+]=C[C@@H]1CCC[C@@H](C(N)=O)C1
N 1.545 -1.083 -3.503
N 1.745 -0.642 -2.468
C 1.912 -0.165 -1.277
C 1.404 -0.909 -0.066
C 0.316 -1.926 -0.416
C -0.982 -1.256 -0.859
C -1.476 -0.274 0.196
C -0.404 0.774 0.510
C -0.911 1.703 1.594
N -1.214 2.966 1.191
O -1.050 1.342 2.748
C 0.882 0.091 0.970
H 2.530 0.716 -1.214
H 2.240 -1.450 0.389
H 0.672 -2.615 -1.184
H 0.121 -2.525 0.476
H -1.742 -2.016 -1.045
H -0.828 -0.729 -1.805
H -1.711 -0.805 1.122
H -2.393 0.216 -0.136
H -0.198 1.348 -0.398
H -1.158 3.236 0.229
H -1.623 3.595 1.858
H 1.650 0.839 1.184
H 0.675 -0.430 1.906

Angles: N1–N2–C3 177°, N2–C3–C4 121°, C3–C4–C5 113°, C3–C4–C12 110°, C5–C4–C12 110°, C4–C5–C6 112°, C5–C6–C7 111°, C6–C7–C8 111°, C7–C8–C9 109°, C7–C8–C12 110°, C9–C8–C12 110°, C8–C9–N10 116°, C8–C9–O11 122°, N10–C9–O11 122°, C4–C12–C8 112°